A relaxed molecule, calculated positions (Å). Atoms in the order of the SMILES, hydrogens last

# C#CCC=C=CC(N)=O

Bonds of each atom but hydrogen, with their lengths:
C1: C2 1.206, H10 1.061
C2: C1 1.206, C3 1.463
C3: C2 1.463, C4 1.511, H11 1.090, H12 1.089
C4: C3 1.511, C5 1.307, H13 1.083
C5: C4 1.307, C6 1.310
C6: C5 1.310, C7 1.494, H14 1.081
C7: C6 1.494, N8 1.356, O9 1.216
N8: C7 1.356, H15 1.002, H16 1.002
O9: C7 1.216

Angles: C1–C2–C3 178°, C2–C3–C4 111°, C3–C4–C5 123°, C4–C5–C6 177°, C5–C6–C7 123°, C6–C7–N8 116°, C6–C7–O9 121°, N8–C7–O9 123°

atom x y z
C1 3.218 -0.962 -0.578
C2 2.161 -1.364 -0.159
C3 0.859 -1.825 0.322
C4 -0.262 -1.256 -0.517
C5 -1.163 -0.437 -0.042
C6 -2.013 0.440 0.431
C7 -1.770 1.914 0.405
N8 -0.598 2.316 -0.145
O9 -2.595 2.687 0.853
H10 4.155 -0.618 -0.938
H11 0.827 -2.914 0.282
H12 0.725 -1.532 1.362
H13 -0.296 -1.540 -1.562
H14 -2.955 0.143 0.870
H15 -0.386 3.295 -0.136
H16 0.092 1.656 -0.450